## Bond strengths (calculated, gas phase, 298.15 K, some bonds left out, ±0.02 eV)

### C=Cc1nc(C#N)co1

{"bond": "C-H", "radicals_formed": "C=[C]c1nc(C#N)co1 + [H] (hydrogen atom)", "bond_dissociation_enthalpy_ev": 4.718}
{"bond": "C-H", "radicals_formed": "[CH]=Cc1nc(C#N)co1 + [H] (hydrogen atom)", "bond_dissociation_enthalpy_ev": 4.894}
{"bond": "C-H", "radicals_formed": "C=Cc1nc(C#N)[c]o1 + [H] (hydrogen atom)", "bond_dissociation_enthalpy_ev": 5.313}
{"bond": "C-C", "radicals_formed": "[CH]=C (vinyl radical) + N#Cc1co[c]n1", "bond_dissociation_enthalpy_ev": 5.516}
{"bond": "C-C", "radicals_formed": "C=Cc1n[c]co1 + [C]#N", "bond_dissociation_enthalpy_ev": 5.953}

### COC(=O)C(C)Cl

{"bond": "C-Cl", "radicals_formed": "C[CH]C(=O)OC + [Cl] (chlorine atom)", "bond_dissociation_enthalpy_ev": 3.243}
{"bond": "C-C", "radicals_formed": "COC(=O)[CH]Cl + [CH3] (methyl radical)", "bond_dissociation_enthalpy_ev": 3.601}
{"bond": "C-C", "radicals_formed": "CO[C]=O + C[CH]Cl", "bond_dissociation_enthalpy_ev": 3.795}
{"bond": "C-O", "radicals_formed": "[CH3] (methyl radical) + CC(Cl)C([O])=O", "bond_dissociation_enthalpy_ev": 3.837}
{"bond": "C-H", "radicals_formed": "COC(=O)[C](C)Cl + [H] (hydrogen atom)", "bond_dissociation_enthalpy_ev": 3.863}
{"bond": "C-O", "radicals_formed": "C[O] (methoxy radical) + CC(Cl)[C]=O", "bond_dissociation_enthalpy_ev": 4.309}
{"bond": "C-H", "radicals_formed": "[CH2]OC(=O)C(C)Cl + [H] (hydrogen atom)", "bond_dissociation_enthalpy_ev": 4.325}
{"bond": "C-H", "radicals_formed": "[CH2]C(Cl)C(=O)OC + [H] (hydrogen atom)", "bond_dissociation_enthalpy_ev": 4.410}

### COC(=O)COCCN

{"bond": "C-O", "radicals_formed": "[CH2]C(=O)OC + NCC[O]", "bond_dissociation_enthalpy_ev": 3.463}
{"bond": "C-C", "radicals_formed": "[CH2]OCC(=O)OC + [CH2]N", "bond_dissociation_enthalpy_ev": 3.545}
{"bond": "C-N", "radicals_formed": "[CH2]COCC(=O)OC + [NH2] (amino radical)", "bond_dissociation_enthalpy_ev": 3.795}
{"bond": "C-H", "radicals_formed": "COC(=O)[CH]OCCN + [H] (hydrogen atom)", "bond_dissociation_enthalpy_ev": 3.825}
{"bond": "C-C", "radicals_formed": "CO[C]=O + [CH2]OCCN", "bond_dissociation_enthalpy_ev": 3.829}
{"bond": "C-O", "radicals_formed": "[CH3] (methyl radical) + NCCOCC([O])=O", "bond_dissociation_enthalpy_ev": 3.848}
{"bond": "C-O", "radicals_formed": "COC(=O)C[O] + [CH2]CN", "bond_dissociation_enthalpy_ev": 3.858}
{"bond": "C-H", "radicals_formed": "COC(=O)COC[CH]N + [H] (hydrogen atom)", "bond_dissociation_enthalpy_ev": 3.973}
{"bond": "C-H", "radicals_formed": "COC(=O)CO[CH]CN + [H] (hydrogen atom)", "bond_dissociation_enthalpy_ev": 4.159}
{"bond": "C-O", "radicals_formed": "C[O] (methoxy radical) + NCCOC[C]=O", "bond_dissociation_enthalpy_ev": 4.312}
{"bond": "C-H", "radicals_formed": "[CH2]OC(=O)COCCN + [H] (hydrogen atom)", "bond_dissociation_enthalpy_ev": 4.321}
{"bond": "N-H", "radicals_formed": "COC(=O)COCC[NH] + [H] (hydrogen atom)", "bond_dissociation_enthalpy_ev": 4.357}

### C=CCCC(=O)S

{"bond": "C-C", "radicals_formed": "[CH2]C=C (allyl radical) + [CH2]C(=O)S", "bond_dissociation_enthalpy_ev": 3.053}
{"bond": "C-S", "radicals_formed": "C=CCC[C]=O + [SH] (sulfanyl radical)", "bond_dissociation_enthalpy_ev": 3.225}
{"bond": "C-C", "radicals_formed": "[CH2]CC=C + O=[C]S", "bond_dissociation_enthalpy_ev": 3.545}
{"bond": "C-H", "radicals_formed": "C=C[CH]CC(=O)S + [H] (hydrogen atom)", "bond_dissociation_enthalpy_ev": 3.719}
{"bond": "S-H", "radicals_formed": "C=CCCC(=O)[S] + [H] (hydrogen atom)", "bond_dissociation_enthalpy_ev": 3.846}
{"bond": "C-H", "radicals_formed": "C=CC[CH]C(=O)S + [H] (hydrogen atom)", "bond_dissociation_enthalpy_ev": 4.029}
{"bond": "C-C", "radicals_formed": "[CH]=C (vinyl radical) + [CH2]CC(=O)S", "bond_dissociation_enthalpy_ev": 4.363}
{"bond": "C-H", "radicals_formed": "C=[C]CCC(=O)S + [H] (hydrogen atom)", "bond_dissociation_enthalpy_ev": 4.689}
{"bond": "C-H", "radicals_formed": "[CH]=CCCC(=O)S + [H] (hydrogen atom)", "bond_dissociation_enthalpy_ev": 4.807}

### CC(N)(C#N)S(C)(=O)=O

{"bond": "C-S", "radicals_formed": "C[C](N)C#N + C[S](=O)=O", "bond_dissociation_enthalpy_ev": 2.281}
{"bond": "C-C", "radicals_formed": "[CH3] (methyl radical) + CS(=O)(=O)[C](N)C#N", "bond_dissociation_enthalpy_ev": 3.258}
{"bond": "C-N", "radicals_formed": "C[C](C#N)S(C)(=O)=O + [NH2] (amino radical)", "bond_dissociation_enthalpy_ev": 3.495}
{"bond": "C-H", "radicals_formed": "[CH2]C(N)(C#N)S(C)(=O)=O + [H] (hydrogen atom)", "bond_dissociation_enthalpy_ev": 4.477}
{"bond": "C-C", "radicals_formed": "C[C](N)S(C)(=O)=O + [C]#N", "bond_dissociation_enthalpy_ev": 4.508}
{"bond": "C-H", "radicals_formed": "[CH2]S(=O)(=O)C(C)(N)C#N + [H] (hydrogen atom)", "bond_dissociation_enthalpy_ev": 4.518}
{"bond": "N-H", "radicals_formed": "CC([NH])(C#N)S(C)(=O)=O + [H] (hydrogen atom)", "bond_dissociation_enthalpy_ev": 4.586}

### C#Cc1cocc1CC

{"bond": "C-C", "radicals_formed": "C#Cc1cocc1[CH2] + [CH3] (methyl radical)", "bond_dissociation_enthalpy_ev": 3.417}
{"bond": "C-H", "radicals_formed": "C#Cc1cocc1[CH]C + [H] (hydrogen atom)", "bond_dissociation_enthalpy_ev": 3.836}
{"bond": "C-H", "radicals_formed": "C#Cc1cocc1C[CH2] + [H] (hydrogen atom)", "bond_dissociation_enthalpy_ev": 4.428}
{"bond": "C-C", "radicals_formed": "C#Cc1[c]coc1 + [CH2]C (ethyl radical)", "bond_dissociation_enthalpy_ev": 4.831}
{"bond": "C-H", "radicals_formed": "C#Cc1co[c]c1CC + [H] (hydrogen atom)", "bond_dissociation_enthalpy_ev": 5.207}
{"bond": "C-H", "radicals_formed": "C#Cc1[c]occ1CC + [H] (hydrogen atom)", "bond_dissociation_enthalpy_ev": 5.213}
{"bond": "C-H", "radicals_formed": "[C]#Cc1cocc1CC + [H] (hydrogen atom)", "bond_dissociation_enthalpy_ev": 5.569}
{"bond": "C-C", "radicals_formed": "[C]#C + CCc1[c]coc1", "bond_dissociation_enthalpy_ev": 6.392}

### CSCCP(=O)(O)O

{"bond": "C-S", "radicals_formed": "C[S] + [CH2]CP(=O)(O)O", "bond_dissociation_enthalpy_ev": 3.196}
{"bond": "C-S", "radicals_formed": "[CH3] (methyl radical) + O=P(O)(O)CC[S]", "bond_dissociation_enthalpy_ev": 3.234}
{"bond": "C-C", "radicals_formed": "[CH2]SC + [CH2]P(=O)(O)O", "bond_dissociation_enthalpy_ev": 3.623}
{"bond": "C-P", "radicals_formed": "[CH2]CSC + O=[P](O)O", "bond_dissociation_enthalpy_ev": 4.016}
{"bond": "C-H", "radicals_formed": "CS[CH]CP(=O)(O)O + [H] (hydrogen atom)", "bond_dissociation_enthalpy_ev": 4.041}
{"bond": "C-H", "radicals_formed": "[CH2]SCCP(=O)(O)O + [H] (hydrogen atom)", "bond_dissociation_enthalpy_ev": 4.120}
{"bond": "C-H", "radicals_formed": "CSC[CH]P(=O)(O)O + [H] (hydrogen atom)", "bond_dissociation_enthalpy_ev": 4.300}
{"bond": "O-H", "radicals_formed": "CSCCP([O])(=O)O + [H] (hydrogen atom)", "bond_dissociation_enthalpy_ev": 4.473}
{"bond": "O-P", "radicals_formed": "CSCC[P](=O)O + [OH] (hydroxyl radical)", "bond_dissociation_enthalpy_ev": 5.301}